Conformers (calculated, isolated molecules, atoms numbered as in the SMILES, hydrogens last, ±0.1 kcal/mol)

**C#Cn1c(N)nc2c1N(C(C)=O)CNC[C@H]2C(C)=O**

| conformer | shape | ΔE (kcal/mol) |
| --- | --- | --- |
| 1 | N3-C4-N5-H21 -32°; C8-N9-C10-C11 -12°; C15-C16-C17-C18 -51° | 0.00 |
| 2 | N3-C4-N5-H21 -164°; C8-N9-C10-C11 6°; C15-C16-C17-C18 -143°; hydrogen bond N14-H···O19 2.28 Å | 0.43 |
| 3 | N3-C4-N5-H21 -32°; C8-N9-C10-C11 170°; C15-C16-C17-C18 142° | 0.46 |

**C=C[C@H](F)C[C@H](C=C)OC(F)(F)F**

| conformer | shape | ΔE (kcal/mol) |
| --- | --- | --- |
| 1 | C1-C2-C3-F4 -124°; C2-C3-C5-C6 -179°; C3-C5-C6-C7 -174°; C5-C6-C7-C8 116°; C5-C6-O9-C10 -141° | 0.00 |
| 2 | C1-C2-C3-F4 -125°; C2-C3-C5-C6 -179°; C3-C5-C6-C7 -171°; C5-C6-C7-C8 -116°; C5-C6-O9-C10 -134° | 0.01 |
| 3 | C1-C2-C3-F4 2°; C2-C3-C5-C6 -176°; C3-C5-C6-C7 -175°; C5-C6-C7-C8 6°; C5-C6-O9-C10 -133° | 0.77 |
| 4 | C1-C2-C3-F4 -121°; C2-C3-C5-C6 -66°; C3-C5-C6-C7 -66°; C5-C6-C7-C8 118°; C5-C6-O9-C10 -109° | 1.22 |
| 5 | C1-C2-C3-F4 -122°; C2-C3-C5-C6 -61°; C3-C5-C6-C7 -60°; C5-C6-C7-C8 -112°; C5-C6-O9-C10 -130° | 1.95 |